## Calculated reaction enthalpies from bond strengths (gas phase, 298.15 K, bond dissociation enthalpies in kcal/mol, from a machine-learned potential, ±0.5 kcal/mol)

CCc1ccc(S)nn1 + [H][H] -> CCc1cccnn1 + S; broken C-S in CCc1ccc(S)nn1 86.0, H-H in [H][H] 104.1; formed C-H in CCc1cccnn1 108.8, S-H in S 90.9; ΔH 190.1 - 199.7 = -9.6 kcal/mol

OC(CCl)Cc1ccccc1 + O -> OC(CCl)C(O)c1ccccc1 + [H][H]; broken C-H in OC(CCl)Cc1ccccc1 89.6, O-H in O 118.6; formed C-O in OC(CCl)C(O)c1ccccc1 85.8, H-H in [H][H] 104.1; ΔH 208.2 - 189.9 = 18.3 kcal/mol